**Bond lengths and angles of N#C[C@@H]1CC[C@H](C(=O)Nc2ccccc2O)C1 (calculated, isolated molecules, atoms numbered as in the SMILES, hydrogens last)**

bond     length (Å)
N1#C2    1.158
C2-C3    1.465
C3-C4    1.535
C4-C5    1.527
C5-C6    1.546
C6-C7    1.518
C7=O8    1.229
C7-N9    1.352
N9-C10   1.423
C10:C11  1.396
C11:C12  1.385
C12:C13  1.392
C13:C14  1.385
C14:C15  1.396
C15-O16  1.350
C6-C17   1.555
C17-C3   1.543
C15:C10  1.401
C3-H18   1.088
C4-H19   1.091
C4-H20   1.088
C5-H21   1.087
C5-H22   1.091
C6-H23   1.087
N9-H24   1.009
C11-H25  1.083
C12-H26  1.080
C13-H27  1.081
C14-H28  1.080
O16-H29  0.979
C17-H30  1.088
C17-H31  1.088

angle       value (degrees)
N1-C2-C3    174.6
C2-C3-C4    110.0
C2-C3-C17   109.5
C4-C3-C17   102.9
C3-C4-C5    102.9
C4-C5-C6    104.7
C5-C6-C7    114.7
C5-C6-C17   105.6
C7-C6-C17   113.4
C6-C7-O8    120.3
C6-C7-N9    116.2
O8-C7-N9    123.5
C7-N9-C10   128.1
N9-C10-C11  116.5